Isomers (computed, isolated molecules, 298.15 K)

**C9H16F3NO (±0.01 eV)**

isomer                             ΔH relative to the lowest isomer listed (eV)
CO[C@@]1(C(F)(F)F)CCC[C@H]1N(C)C   0.000
CO[C@@]1(C(F)(F)F)CCC[C@@H]1N(C)C  0.047

**C14H24S (±0.011 eV)**

isomer                               ΔH relative to the lowest isomer listed (eV)
C1CC[C@@H]2CCC[C@]23CSCC[C@H]3CC1    0.054
C1CC[C@@H]2CCC[C@@]23CSCC[C@H]3CC1   0.000
C1CC[C@@H]2CCC[C@]23CSCC[C@@H]3CC1   0.036
C1CC[C@@H]2CCC[C@@]23CSCC[C@@H]3CC1  0.077

**C14H12O2 (±0.011 eV)**

isomer                      ΔH relative to the lowest isomer listed (eV)
O=C(/C=C\c1ccccc1)Cc1ccco1  0.182
O=C(/C=C/c1ccccc1)Cc1ccco1  0.000

**C6H12N2 (±0.008 eV)**

isomer           ΔH relative to the lowest isomer listed (eV)
N/C=C(/CN)C1CC1  0.009
N/C=C(\CN)C1CC1  0.000

**C21H29NO (±0.04 eV)**

isomer                                                  ΔH relative to the lowest isomer listed (eV)
C#C[C@@H]1CCC[C@H](C(C)(C)CCc2ccc3c(n2)CCCO3)C1         2.600
Cc1cccc(C(=O)N[C@@]23CCCC[C@@H]2[C@H]2CCC[C@@H]2CC3)c1  0.000

**C8H14O (±0.008 eV)**

isomer             ΔH relative to the lowest isomer listed (eV)
CC/C(C)=C\CC(C)=O  0.000
CC/C(C)=C/CC(C)=O  0.011

**C12H13ClO2 (±0.03 eV)**

isomer                               ΔH relative to the lowest isomer listed (eV)
C=C[C@@H](C)OC(=O)Cc1ccc(Cl)cc1      0.084
CC#CC[C@@H](O)[C@@H](O)c1ccc(Cl)cc1  1.417
CC(=O)CC/C(O)=C/c1ccc(Cl)cc1         0.000
O=C1[C@@H](CCl)CC[C@@H]1Oc1ccccc1    0.261

**C6H6BN3O2 (±0.02 eV)**

isomer                 ΔH relative to the lowest isomer listed (eV)
OB(O)c1cc2cnncc2[nH]1  1.257
OB(O)n1cc2cncnc2c1     0.211
OB(O)c1cc2[nH]cnc2cn1  0.000
OB(O)c1ccc2[nH]nnc2c1  1.172
N#COB(O)c1ccnc(N)c1    1.283